## Effects of one substituent, computed (isolated molecules, 298.15 K, ±0.6 kcal/mol)

### Bond dissociation enthalpy

substituent: molecule, product, bond dissociation enthalpy (kcal/mol)
methyl: CCCCC(=O)O, [CH2]C + [CH2]CC(=O)O, 88.9
peroxycarboxy: O=C(O)CCCC(=O)OO, [CH2]CC(=O)O + [CH2]C(=O)OO, 86.3
hydroxymethyl: O=C(O)CCCCO, [CH2]CC(=O)O + [CH2]CO, 91.5
phosphonooxy: O=C(O)CCCOP(=O)(O)O, [CH2]CC(=O)O + [CH2]OP(=O)(O)O, 94.4
acetoxy: CC(=O)OCCCC(=O)O, [CH2]OC(C)=O + [CH2]CC(=O)O, 90.0

### Hydrolysis of the C(=O)-N bond with O

substituent: molecule, product, reaction enthalpy (kcal/mol)
methoxycarbonyl: COC(=O)CC(=O)Nc1cccc(N)c1, COC(=O)CC(=O)O + Nc1cccc(N)c1, 5.6
hydroxymethyl: Nc1cccc(NC(=O)CCO)c1, Nc1cccc(N)c1 + O=C(O)CCO, 2.9
formyl: Nc1cccc(NC(=O)CC=O)c1, Nc1cccc(N)c1 + O=CCC(=O)O, 5.2
trifluoromethyl: Nc1cccc(NC(=O)CC(F)(F)F)c1, Nc1cccc(N)c1 + O=C(O)CC(F)(F)F, 4.0
ethynyl: C#CCC(=O)Nc1cccc(N)c1, C#CCC(=O)O + Nc1cccc(N)c1, 6.1